# Geometry and vibrations of Cc1ccc(/C(=C\CCO)C2CC2)cc1, C14H18O, computed (gas phase, Å, at the energy minimum)

Harmonic vibrations (cm^-1): 25, 31, 42, 55, 64, 92, 131, 142, 172, 215, 278, 320, 335, 354, 365, 377, 413, 432, 472, 522, 597, 627, 664, 681, 744, 787, 814, 831, 836, 847, 856, 875, 892, 924, 939, 963, 985, 989, 1009, 1041, 1049, 1056, 1065, 1082, 1094, 1124, 1127, 1134, 1157, 1201, 1203, 1207, 1223, 1234, 1243, 1273, 1303, 1337, 1350, 1378, 1392, 1416, 1418, 1430, 1432, 1469, 1479, 1496, 1500, 1510, 1521, 1553, 1611, 1662, 1699, 2999, 3030, 3039, 3097, 3106, 3106, 3121, 3127, 3147, 3149, 3162, 3169, 3169, 3185, 3188, 3234, 3246, 3800
Zero-point energy: 179.0 kcal/mol
Entropy at 298.15 K (vibrations below 60 cm^-1 counted as 60): 525.8 J/(mol K)
Rotational constants (GHz): 0.690, 0.455, 0.333

33
Cc1ccc(/C(=C\CCO)C2CC2)cc1 C14H18O
H 0.9141 1.7465 2.6443
C -2.6893 0.3586 1.5873
H -2.5249 1.6252 -0.2162
C 2.3514 0.8527 1.2341
C -0.1712 0.2079 -2.6247
C -0.2619 -1.1813 -2.6870
H 0.7392 -2.2744 -4.2397
C -0.1432 0.8699 -1.4018
H -3.2693 2.4733 1.2177
C -0.2586 -1.9011 -4.0060
H -0.9339 -2.7550 -3.9891
H -0.0681 1.9492 -1.3722
H 2.9597 1.7571 1.1444
H -2.5859 -0.5393 0.9967
C -0.2984 -1.2320 -0.2639
C -1.4799 1.2542 1.7098
H -1.3836 1.7787 2.6512
H 2.3138 0.3740 0.2559
H 4.0312 -0.3398 1.8855
H -0.3920 -2.9702 -1.5100
O 2.3339 -1.3114 2.3602
C -0.2043 0.1589 -0.2037
C -0.1793 0.8771 1.0999
C -0.3253 -1.8899 -1.4875
H 3.1213 0.4121 3.1994
H -0.1210 0.7795 -3.5426
C 0.9738 1.2061 1.7025
H 1.4053 -1.0938 2.4816
H -0.3388 -1.8047 0.6533
H -3.3271 0.2713 2.4533
H -0.5636 -1.2394 -4.8145
C -2.6542 1.6644 0.8550
C 3.0300 -0.0843 2.2268